## Calculated conformers (gas phase, atoms numbered as in the SMILES, hydrogens last, machine-learned potential, ±0.004 eV)

### C[S@](=O)CCCc1ccc(C(F)(F)F)cc1

conformer: shape | ΔE (eV)
1: C1-S2-C4-C5 -179°; S2-C4-C5-C6 -71°; C4-C5-C6-C7 -60°; C5-C6-C7-C8 -78°; C9-C10-C11-F12 -145° | 0.000
2: C1-S2-C4-C5 -180°; S2-C4-C5-C6 -72°; C4-C5-C6-C7 -59°; C5-C6-C7-C8 100°; C9-C10-C11-F12 -88° | 0.000
3: C1-S2-C4-C5 171°; S2-C4-C5-C6 63°; C4-C5-C6-C7 57°; C5-C6-C7-C8 -109°; C9-C10-C11-F12 143° | 0.024
4: C1-S2-C4-C5 175°; S2-C4-C5-C6 -175°; C4-C5-C6-C7 -61°; C5-C6-C7-C8 -70°; C9-C10-C11-F12 -29° | 0.046

### C[S@](=O)CCCc1ccc(Cl)cc1

1: C1-S2-C4-C5 -177°; S2-C4-C5-C6 -71°; C4-C5-C6-C7 -61°; C5-C6-C7-C8 -77° | 0.000
2: C1-S2-C4-C5 175°; S2-C4-C5-C6 -176°; C4-C5-C6-C7 -60°; C5-C6-C7-C8 108° | 0.037
3: C1-S2-C4-C5 167°; S2-C4-C5-C6 64°; C4-C5-C6-C7 -179°; C5-C6-C7-C8 83° | 0.049
4: C1-S2-C4-C5 55°; S2-C4-C5-C6 66°; C4-C5-C6-C7 60°; C5-C6-C7-C8 -100° | 0.051
5: C1-S2-C4-C5 172°; S2-C4-C5-C6 -179°; C4-C5-C6-C7 60°; C5-C6-C7-C8 -112° | 0.052

### C[S@](=O)CCCc1ccc([N+](=O)[O-])cc1

1: C1-S2-C4-C5 -177°; S2-C4-C5-C6 -70°; C4-C5-C6-C7 -61°; C5-C6-C7-C8 101°; C9-C10-N11-O12 1° | 0.000
2: C1-S2-C4-C5 170°; S2-C4-C5-C6 63°; C4-C5-C6-C7 57°; C5-C6-C7-C8 69°; C9-C10-N11-O12 179° | 0.035
3: C1-S2-C4-C5 55°; S2-C4-C5-C6 65°; C4-C5-C6-C7 60°; C5-C6-C7-C8 -100°; C9-C10-N11-O12 0° | 0.053
4: C1-S2-C4-C5 166°; S2-C4-C5-C6 64°; C4-C5-C6-C7 -179°; C5-C6-C7-C8 -94°; C9-C10-N11-O12 1° | 0.058
5: C1-S2-C4-C5 175°; S2-C4-C5-C6 -176°; C4-C5-C6-C7 -61°; C5-C6-C7-C8 -71°; C9-C10-N11-O12 -180° | 0.059

### C[S@](=O)CCCc1ccccc1

1: C1-S2-C4-C5 172°; S2-C4-C5-C6 64°; C4-C5-C6-C7 57°; C5-C6-C7-C8 -106° | 0.000
2: C1-S2-C4-C5 -178°; S2-C4-C5-C6 -72°; C4-C5-C6-C7 -61°; C5-C6-C7-C8 101° | 0.001
3: C1-S2-C4-C5 176°; S2-C4-C5-C6 -176°; C4-C5-C6-C7 -61°; C5-C6-C7-C8 108° | 0.018
4: C1-S2-C4-C5 172°; S2-C4-C5-C6 180°; C4-C5-C6-C7 59°; C5-C6-C7-C8 -112° | 0.035
5: C1-S2-C4-C5 169°; S2-C4-C5-C6 65°; C4-C5-C6-C7 180°; C5-C6-C7-C8 -94° | 0.038

### CSCCCC(=O)OO

1: C1-S2-C3-C4 69°; S2-C3-C4-C5 57°; C3-C4-C5-C6 -83°; C4-C5-C6-O7 -39°; C5-C6-O8-O9 176°; hydrogen bond O9-H···O7 1.84 Å | 0.000
2: C1-S2-C3-C4 -67°; S2-C3-C4-C5 -62°; C3-C4-C5-C6 170°; C4-C5-C6-O7 -41°; C5-C6-O8-O9 178°; hydrogen bond O9-H···O7 1.83 Å | 0.033
3: C1-S2-C3-C4 178°; S2-C3-C4-C5 -62°; C3-C4-C5-C6 -65°; C4-C5-C6-O7 -21°; C5-C6-O8-O9 177°; hydrogen bond O9-H···O7 1.84 Å | 0.052
4: C1-S2-C3-C4 -177°; S2-C3-C4-C5 -178°; C3-C4-C5-C6 -64°; C4-C5-C6-O7 -50°; C5-C6-O8-O9 179°; hydrogen bond O9-H···O7 1.84 Å | 0.070
5: C1-S2-C3-C4 -178°; S2-C3-C4-C5 -64°; C3-C4-C5-C6 -175°; C4-C5-C6-O7 10°; C5-C6-O8-O9 -178°; hydrogen bond O9-H···O7 1.84 Å | 0.078